# Deprotonation enthalpy by substituent, computed (gas phase, 298.15 K, machine-learned potential, ±0.6 kcal/mol)

| substituent | molecule | product | deprotonation enthalpy (kcal/mol) |
| --- | --- | --- | --- |
| nitro | O=[N+]([O-])CC#CCc1ccccc1 | O=[N+]([O-])[CH-]C#CCc1ccccc1 | 338.6 |
| carboxy | O=C(O)CC#CCc1ccccc1 | O=C(O)[CH-]C#CCc1ccccc1 | 349.1 |
| formyl | O=CCC#CCc1ccccc1 | O=C[CH-]C#CCc1ccccc1 | 349.4 |
| methylsulfonyl | CS(=O)(=O)CC#CCc1ccccc1 | CS(=O)(=O)[CH-]C#CCc1ccccc1 | 349.7 |
| cyano | N#CCC#CCc1ccccc1 | N#C[CH-]C#CCc1ccccc1 | 349.8 |
| acetyl | CC(=O)CC#CCc1ccccc1 | CC(=O)[CH-]C#CCc1ccccc1 | 350.7 |
| methoxycarbonyl | COC(=O)CC#CCc1ccccc1 | COC(=O)[CH-]C#CCc1ccccc1 | 351.7 |
| carbamoyl | NC(=O)CC#CCc1ccccc1 | NC(=O)[CH-]C#CCc1ccccc1 | 355.6 |